# Reaction thermochemistry, computed (isolated molecules, 298.15 K, ±3 kJ/mol)

reaction: reaction enthalpy (kJ/mol), ΔG (kJ/mol)
C=Cc1ccncc1C + O (water) = Cc1cnccc1CCO: -32.9, 14.2
C=Cc1ccncc1C + O[N+](=O)[O-] (nitric acid) = C=Cc1cc([N+](=O)[O-])ncc1C + O (water): -123.4, -117.9
C=Cc1ccncc1C#N + Br (hydrogen bromide) = N#Cc1cnccc1CCBr: -66.3, -20.0
C=Cc1ccncc1C#N + O (water) = C=Cc1ccncc1C(N)=O: -66.8, -18.3
C=Cc1ccncc1C(=O)OC + C (methane) = C=Cc1ccncc1C + COC=O (methyl formate): 28.6, 18.1
C=Cc1ccncc1C(=O)OC + C=CC=C (1,3-butadiene) = COC(=O)c1cnccc1C1CC=CCC1: -160.7, -98.4
C=Cc1ccncc1C(C)(C)C + ClCl (chlorine) = C=Cc1c(Cl)cncc1C(C)(C)C + Cl (hydrogen chloride): -109.4, -108.2
C=Cc1ccncc1C(C)(C)C + BrBr (bromine) = CC(C)(C)c1cnccc1C(Br)CBr: -108.1, -58.9